# Reaction energies (computed, gas phase, 298.15 K, ±0.7 kcal/mol)

reaction: type; ΔH (kcal/mol); ΔG (kcal/mol)
CC(=O)C1CCCC(N(C)C)C1 + methylamine, CN → CN=C(C)C1CCCC(N(C)C)C1 + water, O: imine formation with methylamine; 0.3; 1.5
CC(=O)C1CCCC(N(C)C)C1 + water, O → CN(C)C1CCCC(C(C)(O)O)C1: hydration of the carbonyl group; -4.9; 7.3
CC(=O)C1CCCC(N(C)C)C1 + methane, C → ethane, CC + CN(C)C1CCCC(C=O)C1: exchange of groups with methane; 9.4; 8.9
CC(=O)C1CCCC(N(C)C)C1 + hydrogen, [H][H] → CC(O)C1CCCC(N(C)C)C1: hydrogenation of the C=O bond; -13.1; -4.0
CCC(=O)c1cccc(CO)c1 + chlorine, ClCl → CC(Cl)C(=O)c1cccc(CO)c1 + hydrogen chloride, Cl: chlorination of a saturated carbon; -27.6; -26.7
CCC(=O)c1cccc(CO)c1 + methanol, CO → CCC(O)(OC)c1cccc(CO)c1: addition of methanol to the carbonyl group; -6.5; 7.0
CCC(=O)c1cccc(CO)c1 + methylamine, CN → CCC(=NC)c1cccc(CO)c1 + water, O: imine formation with methylamine; 1.1; 2.6
CCC(=O)c1cccc(CO)c1 + chlorine, ClCl → CCC(=O)c1cc(Cl)cc(CO)c1 + hydrogen chloride, Cl: chlorination of the aromatic ring; -29.1; -28.6
C#CC=CC(C=O)c1ccc(N)cc1 + hydrogen chloride, Cl → C#CCC(Cl)C(C=O)c1ccc(N)cc1: addition of hydrogen chloride to the C=C bond; -13.3; -2.0
C#CC=CC(C=O)c1ccc(N)cc1 + chlorine, ClCl → C#CC=CC(C=O)c1ccc(N)cc1Cl + hydrogen chloride, Cl: chlorination of the aromatic ring; -28.9; -27.8
C#CC=CC(C=O)c1ccc(N)cc1 + hydrogen bromide, Br → C#CC(Br)CC(C=O)c1ccc(N)cc1: addition of hydrogen bromide to the C=C bond; -14.0; -2.7
C#CC=CC(C=O)c1ccc(N)cc1 + hydrogen, [H][H] → C#CCCC(C=O)c1ccc(N)cc1: hydrogenation of the C=C bond; -28.5; -19.6
COc1cccc(C(=O)OCBr)c1 + methane, C → COc1cccc(C)c1 + O=COCBr: exchange of groups with methane; 13.0; 9.3
COc1cccc(C(=O)OCBr)c1 + nitric acid, O[N+](=O)[O-] → COc1ccc([N+](=O)[O-])c(C(=O)OCBr)c1 + water, O: nitration of the aromatic ring with nitric acid; -21.9; -20.7
COc1cccc(C(=O)OCBr)c1 + chlorine, ClCl → COc1cc(C(=O)OCBr)ccc1Cl + hydrogen chloride, Cl: chlorination of the aromatic ring; -25.8; -25.7
COc1cccc(C(=O)OCBr)c1 + chlorine, ClCl → COc1ccc(Cl)c(C(=O)OCBr)c1 + hydrogen chloride, Cl: chlorination of the aromatic ring; -21.7; -21.7
(2-thienyl)oxirane, c1csc(C2CO2)c1 + chlorine, ClCl → Clc1ccsc1C1CO1 + hydrogen chloride, Cl: chlorination of the aromatic ring; -28.6; -28.1
(2-thienyl)oxirane, c1csc(C2CO2)c1 + nitric acid, O[N+](=O)[O-] → O=[N+]([O-])c1csc(C2CO2)c1 + water, O: nitration of the aromatic ring with nitric acid; -28.6; -27.3
(2-thienyl)oxirane, c1csc(C2CO2)c1 + chlorine, ClCl → ClC1(c2cccs2)CO1 + hydrogen chloride, Cl: chlorination of a saturated carbon; -30.1; -29.2
(2-thienyl)oxirane, c1csc(C2CO2)c1 + water, O → OCC(O)c1cccs1: opening of the epoxide with water; -23.1; -12.5
CC#CCN=C=O + hydrogen, [H][H] → CC=CCN=C=O: hydrogenation of the C#C bond to C=C; -42.3; -32.7
CC#CCN=C=O + methane, C → propyne, C#CC + CCN=C=O: exchange of groups with methane; 1.4; 1.4
CC#CCN=C=O + chlorine, ClCl → CC#CC(Cl)N=C=O + hydrogen chloride, Cl: chlorination of a saturated carbon; -27.5; -26.8
CC#CCN=C=O + chlorine, ClCl → O=C=NCC#CCCl + hydrogen chloride, Cl: chlorination of a saturated carbon; -23.6; -22.7
CC1CCC(=O)C(Br)C1 → CC1C=CC(=O)CC1 + hydrogen bromide, Br: loss of hydrogen bromide; 12.8; 1.8
CC1CCC(=O)C(Br)C1 + methylamine, CN → CN=C1CCC(C)CC1Br + water, O: imine formation with methylamine; -1.3; 0.0
CC1CCC(=O)C(Br)C1 + methanol, CO → COC1(O)CCC(C)CC1Br: addition of methanol to the carbonyl group; -12.6; 0.9
CC1CCC(=O)C(Br)C1 + hydrogen, [H][H] → CC1CCC(O)C(Br)C1: hydrogenation of the C=O bond; -19.2; -10.1
Nc1nc([N+](=O)[O-])cs1 + 3 hydrogen, [H][H] → Nc1csc(N)n1 + 2 water, O: reduction of the nitro group with hydrogen; -113.8; -110.5
Nc1nc([N+](=O)[O-])cs1 + nitric acid, O[N+](=O)[O-] → Nc1nc([N+](=O)[O-])c([N+](=O)[O-])s1 + water, O: nitration of the aromatic ring with nitric acid; -17.0; -15.8
Nc1nc([N+](=O)[O-])cs1 + chlorine, ClCl → Nc1nc([N+](=O)[O-])c(Cl)s1 + hydrogen chloride, Cl: chlorination of the aromatic ring; -20.3; -19.8